Relaxed molecules, calculated positions (Å). Atoms in the order of the SMILES, hydrogens last

O[C@H]1CC[C@H](CF)C1

19
O[C@H]1CC[C@H](CF)C1
O 0.664 1.086 2.017
C 1.222 0.383 0.908
C 0.726 -1.057 0.856
C -0.736 -0.923 0.416
C -0.792 0.368 -0.438
C -1.213 0.111 -1.863
F -0.342 -0.800 -2.460
C 0.615 0.989 -0.344
H 0.957 0.655 2.822
H 2.312 0.457 0.925
H 1.303 -1.600 0.107
H 0.844 -1.574 1.810
H -1.383 -0.820 1.284
H -1.068 -1.794 -0.147
H -1.525 1.057 -0.014
H -2.211 -0.322 -1.913
H -1.183 1.023 -2.462
H 0.599 2.076 -0.295
H 1.212 0.686 -1.204

C=Cc1cc([SiH3])n[nH]1

16
C=Cc1cc([SiH3])n[nH]1
C 2.705 -1.750 -0.647
C 1.714 -1.471 0.205
C 0.652 -0.506 -0.009
C -0.410 -0.156 0.803
C -1.129 0.835 0.094
Si -2.669 1.754 0.580
N -0.540 1.079 -1.085
N 0.522 0.263 -1.119
H 2.803 -1.260 -1.606
H 3.455 -2.486 -0.399
H 1.665 -1.992 1.152
H -0.634 -0.565 1.772
H -3.074 1.271 1.915
H -2.417 3.204 0.645
H -3.759 1.498 -0.379
H 1.119 0.279 -1.925

Double bond: C1=C2
Aromatic bonds: C3:C4, C3:N8, C4:C5, C5:N7, N7:N8

CP(C)(=O)c1cccc([C@H]2CO2)c1

26
CP(C)(=O)c1cccc([C@H]2CO2)c1
C -1.177 -1.333 -2.517
P 0.532 -1.161 -1.980
C 1.081 0.400 -2.692
O 1.391 -2.314 -2.316
C 0.438 -0.865 -0.202
C 1.074 -1.780 0.637
C 1.011 -1.614 2.017
C 0.322 -0.535 2.557
C -0.303 0.392 1.725
C -1.000 1.563 2.315
C -0.698 2.930 1.877
O -1.898 2.274 1.465
C -0.249 0.218 0.346
H -1.779 -0.475 -2.221
H -1.591 -2.235 -2.070
H -1.195 -1.435 -3.601
H 2.089 0.610 -2.342
H 1.097 0.299 -3.776
H 0.421 1.222 -2.417
H 1.605 -2.611 0.194
H 1.494 -2.325 2.671
H 0.268 -0.411 3.631
H -1.362 1.430 3.329
H -0.840 3.758 2.559
H 0.037 3.066 1.094
H -0.766 0.933 -0.283

Double bond: P2=O4
Aromatic bonds: C5:C6, C5:C13, C6:C7, C7:C8, C8:C9, C9:C13

C#CC[C@H](C)C#N

14
C#CC[C@H](C)C#N
C 0.601 2.654 0.736
C 0.087 1.774 0.094
C -0.537 0.685 -0.651
C -0.472 -0.641 0.130
C 0.962 -1.113 0.349
C -1.240 -1.660 -0.595
N -1.832 -2.459 -1.185
H 1.051 3.438 1.292
H -1.577 0.936 -0.862
H -0.035 0.558 -1.611
H -0.959 -0.495 1.094
H 0.981 -2.037 0.921
H 1.517 -0.350 0.892
H 1.453 -1.289 -0.607

Triple bonds: C1#C2, C6#N7

CC(=O)[C@](C)(N)C#N

16
CC(=O)[C@](C)(N)C#N
C -1.664 -1.073 0.259
C -0.359 -0.646 0.869
O 0.034 -1.055 1.933
C 0.498 0.373 0.076
C 0.629 -0.043 -1.391
N 1.808 0.439 0.686
C -0.238 1.659 0.144
N -0.799 2.671 0.195
H -1.470 -1.769 -0.557
H -2.264 -1.567 1.015
H -2.201 -0.219 -0.153
H 1.290 0.655 -1.901
H 1.075 -1.035 -1.434
H -0.332 -0.043 -1.900
H 1.726 0.342 1.690
H 2.269 1.310 0.469

Double bond: C2=O3
Triple bond: C7#N8

CC(C)CO/C=C/[C@H]1CO1

24
CC(C)CO/C=C/[C@H]1CO1
C 1.448 -0.834 -2.656
C 0.787 -1.599 -1.518
C 1.751 -2.602 -0.899
C 0.291 -0.657 -0.440
O -0.685 0.208 -1.001
C -1.236 1.105 -0.160
C -0.983 1.276 1.142
C -1.699 2.305 1.911
C -1.823 2.228 3.365
O -0.899 3.137 2.769
H 0.763 -0.115 -3.100
H 2.321 -0.291 -2.289
H 1.783 -1.518 -3.434
H -0.082 -2.134 -1.907
H 1.283 -3.167 -0.093
H 2.102 -3.310 -1.648
H 2.626 -2.091 -0.492
H 1.121 -0.061 -0.043
H -0.156 -1.217 0.388
H -1.965 1.718 -0.675
H -0.247 0.687 1.672
H -2.464 2.851 1.369
H -1.370 1.392 3.884
H -2.670 2.690 3.859

Double bond: C6=C7